**Bond strengths (calculated, gas phase, 298.15 K, some bonds left out, machine-learned potential, ±2 kJ/mol)**

N#CCCC(=O)Br

bond	radicals formed	bond dissociation enthalpy (kJ/mol)
C-C	[C]#N + [CH2]CC(=O)Br	498.5
C-C	[CH2]C#N + [CH2]C(=O)Br	323.6
C-Br	N#CCC[C]=O + [Br]	289.0
C-H	N#C[CH]CC(=O)Br + [H]	393.0
C-H	N#CC[CH]C(=O)Br + [H]	398.1

N#Cc1ccc(C(=O)CC=O)cc1

bond	radicals formed	bond dissociation enthalpy (kJ/mol)
C-C	[C]#N + O=CCC(=O)c1cc[c]cc1	553.9
C-C	N#Cc1cc[c]cc1 + O=[C]CC=O	409.1
C-C	N#Cc1ccc([C]=O)cc1 + [CH2]C=O	318.2
C-C	[CH2]C(=O)c1ccc(C#N)cc1 + [CH]=O	317.6
C-H	N#Cc1[c]cc(C(=O)CC=O)cc1 + [H]	479.7
C-H	N#Cc1c[c]c(C(=O)CC=O)cc1 + [H]	473.8
C-H	N#Cc1ccc(C(=O)[CH]C=O)cc1 + [H]	377.6
C-H	N#Cc1ccc(C(=O)C[C]=O)cc1 + [H]	375.8

N#Cc1ccc(CC(=O)Oc2ccccc2)cc1

bond	radicals formed	bond dissociation enthalpy (kJ/mol)
C-C	[C]#N + O=C(Cc1cc[c]cc1)Oc1ccccc1	559.7
C-C	N#Cc1cc[c]cc1 + [CH2]C(=O)Oc1ccccc1	414.0
C-O	N#Cc1ccc(C[C]=O)cc1 + [O]c1ccccc1	320.5
C-O	N#Cc1ccc(CC([O])=O)cc1 + [c]1ccccc1	423.0
C-H	N#Cc1[c]cc(CC(=O)Oc2ccccc2)cc1 + [H]	479.3
C-H	N#Cc1c[c]c(CC(=O)Oc2ccccc2)cc1 + [H]	476.0
C-H	N#Cc1ccc([CH]C(=O)Oc2ccccc2)cc1 + [H]	353.2
C-H	N#Cc1ccc(CC(=O)Oc2[c]cccc2)cc1 + [H]	477.3
C-H	N#Cc1ccc(CC(=O)Oc2c[c]ccc2)cc1 + [H]	473.0
C-H	N#Cc1ccc(CC(=O)Oc2cc[c]cc2)cc1 + [H]	474.7